Reaction thermochemistry (calculated, isolated molecules, 298.15 K, ±0.6 to 1.3 kcal/mol)

| reaction | type | reaction enthalpy (kcal/mol) |
| --- | --- | --- |
| CS(=O)C(O)(O)CC(F)(F)F + C (methane) = CCC(O)(O)S(C)=O + FC(F)F (fluoroform) | exchange of groups with methane | 5.2 |
| CS(=O)C(O)(O)CC(F)(F)F + ClCl (chlorine) = CS(=O)C(O)(O)C(Cl)C(F)(F)F + Cl (hydrogen chloride) | chlorination of a saturated carbon | -21.1 |
| CC(=O)Nc1cc(C(C)C)nc([N+](=O)[O-])n1 + O[N+](=O)[O-] (nitric acid) = CC(=O)Nc1nc([N+](=O)[O-])nc(C(C)C)c1[N+](=O)[O-] + O (water) | nitration of the aromatic ring with nitric acid | -18.5 |
| CC(=O)Nc1cc(C(C)C)nc([N+](=O)[O-])n1 + C (methane) = CC (ethane) + CCc1cc(NC(C)=O)nc([N+](=O)[O-])n1 | exchange of groups with methane | 4.0 |
| O=C(O)CC=CC1CO1 + O (water) = O=C(O)CC=CC(O)CO | opening of the epoxide with water | -23.5 |
| O=C(O)CC=CC1CO1 + O (water) = O=C(O)CC(O)CC1CO1 | addition of water to the C=C bond | -13.2 |
| FCN=CCc1ccccc1 + ClCl (chlorine) = FCN=CCc1cccc(Cl)c1 + Cl (hydrogen chloride) | chlorination of the aromatic ring | -29.4 |
| FCN=CCc1ccccc1 + ClCl (chlorine) = FC(Cl)N=CCc1ccccc1 + Cl (hydrogen chloride) | chlorination of a saturated carbon | -29.3 |
| NC(=O)CCCc1ccc([N+](=O)[O-])cc1 + C (methane) = CCC(N)=O + CCc1ccc([N+](=O)[O-])cc1 | exchange of groups with methane | 4.1 |
| NC(=O)CCCc1ccc([N+](=O)[O-])cc1 + ClCl (chlorine) = NC(=O)CCCc1ccc([N+](=O)[O-])cc1Cl + Cl (hydrogen chloride) | chlorination of the aromatic ring | -28.6 |
| COC(=O)Sc1cc(C#CF)c(B(O)O)nc1C(F)(F)OCCN + O (water) = CO (methanol) + NCCOC(F)(F)c1nc(B(O)O)c(C#CF)cc1SC(=O)O | hydrolysis of the C(=O)-O bond | 12.7 |
| COC(=O)Sc1cc(C#CF)c(B(O)O)nc1C(F)(F)OCCN + O[N+](=O)[O-] (nitric acid) = COC(=O)Sc1c(C(F)(F)OCCN)nc(B(O)O)c(C#CF)c1[N+](=O)[O-] + O (water) | nitration of the aromatic ring with nitric acid | -15.1 |
| O=C(O)CCCCC[N+](=O)[O-] + 3 [H][H] (hydrogen) = NCCCCCC(=O)O + 2 O (water) | reduction of the nitro group with hydrogen | -101.5 |
| O=C(O)CCCCC[N+](=O)[O-] + CN (methylamine) = CNC(=O)CCCCC[N+](=O)[O-] + O (water) | condensation of the acid with methylamine | -5.8 |